## Molecules in contact, computed (isolated molecules, best geometry found, against the relaxed molecules far apart, machine-learned potential, ±0.4 kJ/mol)

pair: interaction energy (kJ/mol)
- O=C=O (carbon dioxide) with [SiH4]: -4.5
- CC1CCC1 with S (hydrogen sulfide): -6.0
- OCC(=S)Cl with Fc1ccccc1 (fluorobenzene): -8.4
- SN1C=CCC1 with Clc1ccccc1 (chlorobenzene): -19.6
- C[C@@H](F)[SiH3] with CC(C)=O (acetone): -20.8
- CC[C@@H](C)O with CC#N (acetonitrile): -21.1
- C[N+](=O)[O-] (nitromethane) with CSSC (dimethyl disulfide): -23.2
- F (hydrogen fluoride) with O=CC=O (glyoxal): -29.3
- CN(C)C (trimethylamine) with c1ccc2[nH]ccc2c1 (indole): -37.0
- N[C@@H](Cl)C(=O)O with N (ammonia): -49.1
- C[N+](C)(C)C (tetramethylammonium) with C1CO1 (ethylene oxide): -52.4
- [F-] (fluoride) with NN (hydrazine): -104.2

8
O=C=O and [SiH4], interaction energy -4.5 kJ/mol
O 1.7695 1.2347 -1.6404
C 2.0308 0.3541 -0.9331
O 2.2914 -0.5275 -0.2253
Si -1.2210 -0.2141 0.5625
H -0.2898 0.8134 1.0639
H -0.8353 -0.5822 -0.8125
H -2.5911 0.3260 0.5586
H -1.1546 -1.4043 1.4263

18
CC1CCC1 and S, interaction energy -6.0 kJ/mol
C -1.0311 0.0261 1.3474
C -0.4512 -0.0250 -0.0474
C -1.2647 0.5662 -1.2214
C 0.0650 1.0597 -1.8313
C 0.6879 0.9496 -0.4230
H -1.3333 1.0446 1.5961
H -0.3016 -0.2945 2.0930
H -1.9092 -0.6153 1.4358
H -0.1468 -1.0437 -0.2997
H -1.8880 -0.1054 -1.8085
H -1.8703 1.4058 -0.8763
H 0.4876 0.3160 -2.5056
H 0.0744 2.0302 -2.3216
H 0.5793 1.8861 0.1266
H 1.7145 0.6004 -0.3345
S 2.2156 -2.0622 1.3882
H 1.2378 -2.7597 1.9743
H 3.1341 -2.9789 1.7080

20
OCC(=S)Cl and Fc1ccccc1, interaction energy -8.4 kJ/mol
O 1.8485 -1.0871 1.9674
C 1.8913 -0.6604 0.6336
C 2.3486 0.7686 0.4231
S 3.0969 1.2990 -0.8929
Cl 1.8778 1.8304 1.7198
H 1.1981 -0.5592 2.4375
H 2.5874 -1.3080 0.1081
H 0.9138 -0.7388 0.1445
F -1.8888 0.8809 1.9357
C -1.6081 0.4607 0.6903
C -1.8626 -0.8590 0.3621
C -1.5554 -1.2894 -0.9250
C -1.0048 -0.4079 -1.8502
C -0.7644 0.9147 -1.4907
C -1.0674 1.3626 -0.2093
H -2.2857 -1.5236 1.1004
H -1.7427 -2.3171 -1.2007
H -0.7622 -0.7500 -2.8454
H -0.3343 1.6016 -2.2052
H -0.8859 2.3820 0.0968